Calculated tautomeric equilibria (isolated molecules, 298.15 K, ±0.7 kcal/mol):

| tautomer A | tautomer B | ΔH (A to B) (kcal/mol) | ΔG (A to B) (kcal/mol) | B at equilibrium (%) |
| --- | --- | --- | --- | --- |
| Cc1cc(Br)[nH]c1C=Nc1ccncc1 | CC1C=C(Br)N=C1C=Nc1ccncc1 | 18.5 | 19.1 | <1 |
| Cc1cc(Br)[nH]c1C=Nc1ccncc1 | CC1=CC(Br)=NC1=CNc1ccncc1 | 3.3 | 3.5 | <1 |
| Cc1cc(Br)[nH]c1C=Nc1ccncc1 | CC1=CC(Br)=NC1=CN=c1cc[nH]cc1 | 19.1 | 19.5 | <1 |
| Cc1cc(Br)[nH]c1C=Nc1ccncc1 | CC1=CC(Br)=NC1C=Nc1ccncc1 | 17.6 | 17.7 | <1 |
| CC(=O)CCO[SiH2]C(F)F | CC(O)=CCO[SiH2]C(F)F | 12.1 | 11.8 | <1 |
| CC(=O)CCO[SiH2]C(F)F | C=C(O)CCO[SiH2]C(F)F | 13.5 | 13.8 | <1 |
| C[Si](C)(C)CC(C(=O)O)C1CCC1 | C[Si](C)(C)CC(=C(O)O)C1CCC1 | 25.9 | 25.9 | <1 |
| O=C(CN[N+](=O)[O-])OCc1ccccc1 | O=[N+]([O-])NC=C(O)OCc1ccccc1 | 25.4 | 25.0 | <1 |
| C=C(C)CC(N=O)N(C)C | C=C(C)CC(=NO)N(C)C | -21.4 | -21.1 | >99 |
| Sc1cccnc1Cl | S=C1CC=CN=C1Cl | 29.5 | 29.4 | <1 |
| CS(=O)(=O)CC(=O)Nc1cccc([N+](=O)[O-])c1 | CS(=O)(=O)CC(O)=Nc1cccc([N+](=O)[O-])c1 | 12.3 | 12.5 | <1 |
| CS(=O)(=O)CC(=O)Nc1cccc([N+](=O)[O-])c1 | CS(=O)(=O)C=C(O)Nc1cccc([N+](=O)[O-])c1 | 15.1 | 15.5 | <1 |
| COC(=O)CN(C)C(=O)CCc1ccccc1 | COC(O)=CN(C)C(O)=CCc1ccccc1 | 48.2 | 48.3 | <1 |
| COC(=O)CN(C)C(=O)CCc1ccccc1 | COC(O)=CN(C)C(=O)CCc1ccccc1 | 22.1 | 23.1 | <1 |
| COC(=O)CN(C)C(=O)CCc1ccccc1 | COC(=O)CN(C)C(O)=CCc1ccccc1 | 24.1 | 24.6 | <1 |